## Reaction thermochemistry, calculated (isolated molecules, 298.15 K, ±3 kJ/mol)

| reaction | reaction enthalpy (kJ/mol) | ΔG (kJ/mol) |
| --- | --- | --- |
| O=C(NCC1CC1)OC[N+](=O)[O-] + water (O) -> O=C(O)NCC1CC1 + O=[N+]([O-])CO | 4 | -5 |
| O=C(NCC1CC1)OC[N+](=O)[O-] + water (O) -> aminomethylcyclopropane (NCC1CC1) + O=C(O)OC[N+](=O)[O-] | 49 | 42 |
| O=C(NCC1CC1)OC[N+](=O)[O-] + 3 hydrogen ([H][H]) -> NCOC(=O)NCC1CC1 + 2 water (O) | -456 | -445 |
| O=C(NCC1CC1)OC[N+](=O)[O-] + chlorine (ClCl) -> O=C(NCC1CC1)OC(Cl)[N+](=O)[O-] + hydrogen chloride (Cl) | -97 | -95 |
| CCN(O)c1nnsn1 + methane (C) -> ethane (CC) + CN(O)c1nnsn1 | 19 | 14 |
| CCN(O)c1nnsn1 + chlorine (ClCl) -> CC(Cl)N(O)c1nnsn1 + hydrogen chloride (Cl) | -137 | -133 |
| CCN(O)c1nnsn1 + chlorine (ClCl) -> ON(CCCl)c1nnsn1 + hydrogen chloride (Cl) | -114 | -112 |
| CC(C)(C)CC(=O)OCC(=O)O + chlorine (ClCl) -> CC(C)(C)C(Cl)C(=O)OCC(=O)O + hydrogen chloride (Cl) | -109 | -106 |
| CC(C)(C)CC(=O)OCC(=O)O + methanol (CO) -> COC(=O)COC(=O)CC(C)(C)C + water (O) | -22 | -17 |
| CC(C)(C)CC(=O)OCC(=O)O + methane (C) -> isobutane (CC(C)C) + CCC(=O)OCC(=O)O | 21 | 9 |
| CC(C)(C)CC(=O)OCC(=O)O + methylamine (CN) -> CNC(=O)COC(=O)CC(C)(C)C + water (O) | -31 | -30 |
| Nc1ccc(C(CO)CO)cc1 + chlorine (ClCl) -> Nc1ccc(C(CO)CO)cc1Cl + hydrogen chloride (Cl) | -128 | -125 |
| Nc1ccc(C(CO)CO)cc1 + methane (C) -> ethanol (CCO) + Nc1ccc(CCO)cc1 | 17 | 4 |
| Nc1ccc(C(CO)CO)cc1 + chlorine (ClCl) -> Nc1ccc(C(Cl)(CO)CO)cc1 + hydrogen chloride (Cl) | -134 | -131 |
| Nc1ccc(C(CO)CO)cc1 + nitric acid (O[N+](=O)[O-]) -> Nc1ccc(C(CO)CO)cc1[N+](=O)[O-] + water (O) | -135 | -128 |
| COC(=O)CC=Cc1cccc(C(N)=O)c1 + bromine (BrBr) -> COC(=O)CC(Br)C(Br)c1cccc(C(N)=O)c1 | -108 | -57 |
| COC(=O)CC=Cc1cccc(C(N)=O)c1 + chlorine (ClCl) -> COC(=O)CC=Cc1ccc(Cl)c(C(N)=O)c1 + hydrogen chloride (Cl) | -104 | -106 |
| COC(=O)CC=Cc1cccc(C(N)=O)c1 + water (O) -> methanol (CO) + NC(=O)c1cccc(C=CCC(=O)O)c1 | 23 | 17 |
| COC(=O)CC=Cc1cccc(C(N)=O)c1 + water (O) -> COC(=O)CC=Cc1cccc(C(=O)O)c1 + ammonia (N) | 9 | 5 |
| O=C1NC(=O)C(S)N1 + chlorine (ClCl) -> O=C1NC(=O)C(S)(Cl)N1 + hydrogen chloride (Cl) | -112 | -110 |